**Calculated reaction thermochemistry (isolated molecules, 298.15 K, ±0.4 to 1.1 kcal/mol)**

reaction: ΔH (kcal/mol) | Gibbs energy of reaction (kcal/mol)
- O=CNCN(c1nnn[nH]1)c1onc(C(F)(F)C=O)c1O + O → NCN(c1nnn[nH]1)c1onc(C(F)(F)C=O)c1O + O=CO: 8.7 | 6.9
- O=CNCN(c1nnn[nH]1)c1onc(C(F)(F)C=O)c1O + CO → COC(O)C(F)(F)c1noc(N(CNC=O)c2nnn[nH]2)c1O: -18.7 | -5.3
- O=CNCN(c1nnn[nH]1)c1onc(C(F)(F)C=O)c1O + C#N → N#CC(O)C(F)(F)c1noc(N(CNC=O)c2nnn[nH]2)c1O: -19.1 | -6.6
- O=CNCN(c1nnn[nH]1)c1onc(C(F)(F)C=O)c1O + CN → CN=CC(F)(F)c1noc(N(CNC=O)c2nnn[nH]2)c1O + O: -8.1 | -6.5
- CCC=NCO + C → C=NCO + CCC: 8.4 | 7.2
- CCC=NCO + ClCl → CC(Cl)C=NCO + Cl: -29.8 | -29.1
- CCC=NCO + [H][H] → CCCNCO: -22.1 | -13.2
- CCC=NCO + ClCl → OCN=CCCCl + Cl: -28.7 | -28.2
- CC(=O)c1cccc(Br)c1 + NO → CC(=NO)c1cccc(Br)c1 + O: -10.2 | -9.1
- CC(=O)c1cccc(Br)c1 + ClCl → CC(=O)c1cccc(Br)c1Cl + Cl: -22.7 | -22.1
- CC(=O)c1cccc(Br)c1 + [H][H] → CC(O)c1cccc(Br)c1: -12.7 | -4.0
- CC(=O)c1cccc(Br)c1 + Cl → CC(=O)c1cccc(Cl)c1 + Br: 1.1 | 1.1
- CP(CCSc1ccncc1)c1cccnn1 + O[N+](=O)[O-] → CP(CCSc1ccncc1)c1nnccc1[N+](=O)[O-] + O: -23.4 | -20.9
- CP(CCSc1ccncc1)c1cccnn1 + C → CCP(C)c1cccnn1 + CSc1ccncc1: 5.8 | 2.0
- CP(CCSc1ccncc1)c1cccnn1 + O[N+](=O)[O-] → CP(CCSc1ccnc([N+](=O)[O-])c1)c1cccnn1 + O: -29.8 | -28.0
- CP(CCSc1ccncc1)c1cccnn1 + ClCl → CP(CCSc1ccncc1)c1nnccc1Cl + Cl: -27.6 | -26.5